**Geometry (calculated, isolated molecules, Å, at the energy minimum)**

17
C5H10O2
H 0.79 -1.08 -1.53
H 2.21 1.59 -0.85
C 0.06 -1.40 1.03
H -1.43 1.36 0.52
C 0.85 -0.30 0.39
H 1.17 0.50 1.05
O -1.17 -0.95 1.60
C 1.14 -0.27 -0.90
H 2.83 0.42 -2.03
H 0.59 -1.82 1.89
C 1.92 0.82 -1.57
H 1.34 1.29 -2.36
H -2.81 0.94 1.57
H -3.02 0.97 -0.20
H -0.14 -2.20 0.32
C -2.33 0.75 0.61
O -2.02 -0.62 0.47

Structure: C/C=C/COOC

17
C5H10O2
H 1.00 -1.93 1.40
C -0.68 -0.80 0.72
C -1.31 0.36 0.93
H -2.39 0.37 0.82
H -0.38 -0.62 -2.14
H 1.15 -1.13 -2.92
O 1.36 -0.06 -1.17
O 1.40 -1.31 -0.43
H 0.68 0.59 -2.92
H 1.32 -0.20 1.30
C 0.65 -0.34 -2.36
C 0.80 -1.03 0.83
C -0.69 1.67 1.30
H -1.03 1.99 2.29
H -1.01 2.45 0.60
H -1.27 -1.66 0.44
H 0.39 1.65 1.29

Structure: C/C=C\COOC